Distorted molecules, calculated positions (Å) and forces (kcal/mol/Å, ±0.2). Atoms in the order of the SMILES, hydrogens last

# COP(=O)(OC)[C@H](C)CCCN

Energy above the relaxed shape: 119.9 kcal/mol

atom,x (Å),y (Å),z (Å),Fx (kcal/mol/Å),Fy (kcal/mol/Å),Fz (kcal/mol/Å)
C1,-2.590,-0.844,1.346,-172.5,-62.7,41.9
O2,-1.458,-0.895,0.660,114.0,63.1,17.2
P3,-0.511,0.449,1.082,46.2,-67.1,3.7
O4,-1.089,1.729,0.823,-36.4,44.0,6.8
O5,-0.038,0.197,2.729,-46.8,-122.0,-180.5
C6,0.158,1.257,3.408,-183.5,92.4,150.9
C7,0.954,0.228,0.039,26.2,30.3,7.1
C8,2.180,1.090,0.653,2.7,-54.2,-138.7
C9,0.827,0.817,-1.386,-77.9,-107.0,-35.2
C10,-0.421,-0.043,-2.238,63.8,6.0,0.2
C11,-0.137,-1.585,-2.237,-67.8,89.0,-34.1
N12,1.031,-1.780,-2.905,110.4,-109.4,33.0
H13,-3.269,0.033,1.160,24.1,-7.5,-1.8
H14,-2.680,-0.995,2.535,27.0,2.7,-58.0
H15,-3.223,-1.746,0.846,24.3,42.8,36.6
H16,1.067,1.550,3.483,141.2,50.0,3.8
H17,-0.596,2.185,3.192,43.3,-47.3,4.7
H18,-0.184,0.895,4.507,20.6,32.2,-40.2
H19,1.097,-0.854,0.044,17.1,2.4,-3.7
H20,3.120,0.786,-0.023,-47.4,24.4,24.6
H21,1.954,2.119,0.556,-0.1,20.8,7.9
H22,2.451,0.692,1.509,23.2,-23.9,109.0
H23,1.634,0.467,-2.036,10.5,27.7,12.9
H24,0.357,1.758,-1.381,14.3,37.0,-2.5
H25,-1.285,0.101,-1.630,-25.5,12.3,-9.8
H26,-0.423,0.296,-3.370,-9.4,-6.2,56.3
H27,-0.202,-1.912,-1.249,7.0,-22.8,32.1
H28,-0.954,-1.926,-2.830,-29.6,-21.8,1.6
H29,1.289,-2.821,-2.932,-8.0,48.0,3.7
H30,1.140,-1.504,-3.820,-10.9,26.9,-49.7

Bond to hydrogen, length, relaxed length, force on H away from its neighbour:
C1–H13 1.125 1.088 -20.1
C1–H14 1.202 1.088 -59.7
C1–H15 1.210 1.085 -59.7
C6–H16 0.958 1.089 149.6
C6–H17 1.215 1.086 -63.8
C6–H18 1.207 1.085 -52.1
C7–H19 1.091 1.092 -0.2
C8–H20 1.197 1.090 -57.3
C8–H21 1.058 1.090 19.5
C8–H22 0.982 1.088 111.1
C9–H23 1.094 1.091 -8.8
C9–H24 1.052 1.092 26.7
C10–H25 1.066 1.090 16.7
C10–H26 1.182 1.093 -55.7
C11–H27 1.043 1.089 37.1
C11–H28 1.066 1.096 28.8
N12–H29 1.073 1.010 -48.6
N12–H30 0.962 1.013 53.8

# CP(C)C/C=C\CN

Energy above the relaxed shape: 9.6 kcal/mol

atom,x (Å),y (Å),z (Å),Fx (kcal/mol/Å),Fy (kcal/mol/Å),Fz (kcal/mol/Å)
C1,0.872,-0.863,1.690,-13.3,6.1,6.9
P2,1.525,-1.537,0.139,33.3,-4.3,9.0
C3,0.378,-2.930,-0.108,38.3,-18.1,-41.3
C4,0.971,-0.283,-1.071,-32.1,-10.8,2.2
C5,-0.527,-0.103,-1.091,18.6,-23.2,-24.0
C6,-1.191,0.883,-0.520,-81.2,18.3,0.7
C7,-0.703,2.060,0.269,50.4,-32.0,-14.0
N8,-1.170,3.288,-0.278,-24.9,6.0,14.3
H9,-0.194,-0.660,1.583,-3.6,-0.5,2.2
H10,1.339,0.074,1.993,5.2,-1.9,-3.3
H11,1.003,-1.580,2.497,1.6,-1.4,-0.4
H12,-0.619,-2.646,0.039,-36.1,6.0,0.3
H13,0.568,-3.317,-1.182,-11.9,10.4,40.0
H14,0.644,-3.714,0.602,0.3,0.2,-3.7
H15,1.473,0.642,-0.874,10.1,10.7,4.7
H16,1.306,-0.651,-2.025,3.9,-1.5,-11.8
H17,-1.071,-0.890,-1.661,6.5,17.9,13.1
H18,-2.347,0.908,-0.671,47.3,-3.1,7.0
H19,-1.003,1.959,1.292,-9.1,1.0,13.5
H20,0.419,1.983,0.281,-14.9,3.6,4.0
H21,-0.861,4.043,0.295,2.2,13.5,5.5
H22,-0.825,3.433,-1.190,9.5,3.1,-24.9

Bond to hydrogen, length, relaxed length, force on H away from its neighbour:
C1–H9 1.090 1.091 3.2
C1–H10 1.090 1.090 -0.3
C1–H11 1.087 1.089 0.8
C3–H12 1.047 1.090 36.0
C3–H13 1.157 1.091 -42.6
C3–H14 1.091 1.089 -2.5
C4–H15 1.071 1.091 14.8
C4–H16 1.076 1.091 12.2
C5–H17 1.114 1.083 -22.5
C6–H18 1.166 1.084 -47.9
C7–H19 1.071 1.092 15.4
C7–H20 1.125 1.095 -15.1
N8–H21 0.997 1.011 14.1
N8–H22 0.986 1.012 26.8